Isomers (calculated, isolated molecules, 298.15 K)

C9H13BrO (±0.5 kcal/mol)

isomer	ΔH relative to the lowest isomer listed (kcal/mol)
CC(=O)C[C@H]1CCC=C[C@H]1Br	0.0
CC[C@H](Br)CCc1ccco1	6.0
CCCC[C@H](Br)c1ccco1	9.2
O=C1CC[C@H](Br)C[C@H]1C1CC1	10.9
C#CCCC[C@H](Br)CC(C)=O	33.8
C=CO[C@H](Br)/C=C/C1CCC1	50.5
C=C[C@H](Br)C[C@@H](C=C)[C@@H]1CO1	52.5
C=C[C@H](OC/C=C/Br)C1CC1	58.9

C17H16O (±0.3 kcal/mol)

isomer	ΔH relative to the lowest isomer listed (kcal/mol)
C(=C/[C@H]1C[C@@H]1c1ccccc1)/Oc1ccccc1	0.0
C(=C/[C@H]1C[C@H]1c1ccccc1)/Oc1ccccc1	0.6
C(=C\[C@H]1C[C@H]1c1ccccc1)/Oc1ccccc1	1.0
C(=C\[C@H]1C[C@@H]1c1ccccc1)/Oc1ccccc1	1.6

C5H7BrO4S (±0.2 kcal/mol)

isomer	ΔH relative to the lowest isomer listed (kcal/mol)
CS(=O)(=O)[C@H]1C[C@H](Br)OC1=O	0.0
CS(=O)(=O)[C@H]1C[C@@H](Br)OC1=O	2.9

C7H15PSi (±0.4 kcal/mol)

isomer	ΔH relative to the lowest isomer listed (kcal/mol)
CP(C)C1=CCC[C@H]1[SiH3]	0.0
C#CCC[P@H][Si](C)(C)C	5.2
CP(C)/C=C(/[SiH3])C1CC1	23.1

C7H14FNOSi (±0.2 kcal/mol)

isomer	ΔH relative to the lowest isomer listed (kcal/mol)
C[Si](C)(C)CC(=O)/N=C/CF	0.0
C[Si](C)(C)CC(=O)/N=C\CF	0.8

C5H6F2O3S (±0.5 kcal/mol)

isomer	ΔH relative to the lowest isomer listed (kcal/mol)
O=C(O)CC(=S)OCC(F)F	0.0
CS(=O)(=O)CC(=C=O)C(F)F	28.6
C[S@](=O)C(=O)CC(=O)C(F)F	30.3

C14H15NO2 (±0.7 kcal/mol)

isomer	ΔH relative to the lowest isomer listed (kcal/mol)
C=CC[C@H]1C(=O)NC(=O)[C@@H]1Cc1ccccc1	0.0
O=C1NC(=O)[C@H](C2CC2)[C@H]1Cc1ccccc1	7.2

C13H18N2O4 (±0.3 kcal/mol)

isomer	ΔH relative to the lowest isomer listed (kcal/mol)
CC(C)(C)c1nc(C(=O)O)cc(/C=N/O)c1CCO	0.0
CC(C)(C)c1nc(C(=O)O)cc(/C=N\O)c1CCO	2.7